# Computed bonds broken and formed (isolated molecules, 298.15 K, bond dissociation enthalpies in kcal/mol, machine-learned potential, ±0.5 kcal/mol)

COP(=O)(O)OCC=O + hydrogen fluoride, F -> O=CF + COP(=O)(O)OC: ΔH 0.4 kcal/mol
  broken: C-C in COP(=O)(O)OCC=O 84.7, F-H in hydrogen fluoride, F 136.3
  formed: C-F in O=CF 120.5, C-H in COP(=O)(O)OC 100.1

COP(=O)(O)OCCC#N + methane, C -> COP(=O)(O)OC + CCC#N: ΔH 5.5 kcal/mol
  broken: O-C in COP(=O)(O)OCCC#N 94.2, C-H in methane, C 104.7
  formed: O-C in COP(=O)(O)OC 90.5, C-H in CCC#N 102.9

COP(=O)(O)OCCC(C)=O + hydrogen peroxide, OO -> methanol, CO + COP(=O)(O)OCCC(=O)O: ΔH -64.8 kcal/mol
  broken: C-C in COP(=O)(O)OCCC(C)=O 89.0, O-O in hydrogen peroxide, OO 50.1
  formed: C-O in methanol, CO 91.8, C-O in COP(=O)(O)OCCC(=O)O 112.1